Geometry of CC(=O)C[C@H]1O[C@@H]1N, C5H9NO2, calculated (isolated molecules, Å, at the energy minimum)

Rotational constants (GHz): 5.132, 1.062, 0.970

17
C5H9NO2
H -0.5177 -2.5747 -1.5923
H 2.0670 -0.4462 -0.0723
C 0.9903 -0.5829 -0.1626
H -0.1372 -0.0572 2.3529
H 0.6712 -1.4340 0.4392
C -0.6179 -1.5395 -1.9228
O 1.3767 -0.3609 -2.4977
N -0.2770 2.0269 2.3398
H 0.5519 1.5690 -0.1950
C 0.6581 -0.8023 -1.6283
C 0.2848 0.6543 0.3272
H -0.3923 2.7882 1.6862
H -1.0327 2.0605 3.0089
O -1.1299 0.5244 0.5744
C -0.2321 0.7847 1.6787
H -1.4333 -1.0976 -1.3496
H -0.8298 -1.5126 -2.9868